Computed conformers of CO/N=C\C=C/C#N (gas phase, atoms numbered as in the SMILES, hydrogens last, machine-learned potential, ±0.4 kJ/mol)

| conformer | shape | energy above the lowest (kJ/mol) |
| --- | --- | --- |
| 1 | C1-O2-N3-C4 180°; N3-C4-C5-C6 -180° | 0.00 |
| 2 | C1-O2-N3-C4 -170°; N3-C4-C5-C6 47° | 20.25 |